Deprotonation enthalpies (calculated, gas phase, 298.15 K, from a machine-learned potential, ±0.02 eV)

**O=C(O)CNS(=O)(=O)CC1CC1**

ion formed: atom | deprotonation enthalpy (eV)
O=C([O-])CNS(=O)(=O)CC1CC1: O | 14.127
O=C(O)C[N-]S(=O)(=O)CC1CC1: N | 14.373
O=C(O)[CH-]NS(=O)(=O)CC1CC1: C | 15.079
O=C(O)CNS(=O)(=O)[CH-]C1CC1: C | 15.230

**O=C(O)CNS(=O)(=O)CCO**

O=C([O-])CNS(=O)(=O)CCO: O | 13.940
O=C(O)C[N-]S(=O)(=O)CCO: N | 14.313
O=C(O)[CH-]NS(=O)(=O)CCO: C | 14.847
O=C(O)CNS(=O)(=O)[CH-]CO: C | 15.092

**O=C(O)CNS(=O)(=O)CCl**

O=C([O-])CNS(=O)(=O)CCl: O | 13.992
O=C(O)C[N-]S(=O)(=O)CCl: N | 14.062
O=C(O)[CH-]NS(=O)(=O)CCl: C | 14.892
O=C(O)CNS(=O)(=O)[CH-]Cl: C | 15.035